**Calculated conformers (gas phase, atoms numbered as in the SMILES, hydrogens last, ±0.4 kJ/mol)**

**C=CC/C(Br)=N/O**

| conformer | shape | relative energy (kJ/mol) |
| --- | --- | --- |
| 1 | C1-C2-C3-C4 -120°; C2-C3-C4-Br5 68°; C4-N6-O7-H13 -180° | 0.0 |
| 2 | C1-C2-C3-C4 121°; C2-C3-C4-Br5 66°; C4-N6-O7-H13 180° | 0.9 |
| 3 | C1-C2-C3-C4 12°; C2-C3-C4-Br5 75°; C4-N6-O7-H13 180° | 2.3 |
| 4 | C1-C2-C3-C4 -116°; C2-C3-C4-Br5 67°; C4-N6-O7-H13 0° | 4.4 |
| 5 | C1-C2-C3-C4 14°; C2-C3-C4-Br5 73°; C4-N6-O7-H13 0° | 7.2 |

**C=CC/C(CC)=N/O**

| conformer | shape | relative energy (kJ/mol) |
| --- | --- | --- |
| 1 | C1-C2-C3-C4 -115°; C2-C3-C4-C5 71°; C3-C4-C5-C6 96°; C4-N7-O8-H19 -179° | 0.0 |
| 2 | C1-C2-C3-C4 117°; C2-C3-C4-C5 -62°; C3-C4-C5-C6 101°; C4-N7-O8-H19 -178° | 0.2 |
| 3 | C1-C2-C3-C4 15°; C2-C3-C4-C5 73°; C3-C4-C5-C6 96°; C4-N7-O8-H19 -179° | 2.1 |
| 4 | C1-C2-C3-C4 117°; C2-C3-C4-C5 58°; C3-C4-C5-C6 -102°; C4-N7-O8-H19 179° | 3.8 |
| 5 | C1-C2-C3-C4 120°; C2-C3-C4-C5 70°; C3-C4-C5-C6 97°; C4-N7-O8-H19 -178° | 4.3 |